Conformers (computed, isolated molecules, atoms numbered as in the SMILES, hydrogens last, ±0.4 kJ/mol):

**CC[P@]([C@H]1CCS[C@@H](N)CC1)[C@@H](NC)NN**

conformer: shape | relative energy (kJ/mol)
1: C1-C2-P3-C4 -82°; C2-P3-C4-C5 163°; S7-C8-N9-H28 -175°; C2-P3-C12-N13 159°; P3-C12-N13-C14 -167°; hydrogen bond N16-H···N13 2.26 Å | 0.00
2: C1-C2-P3-C4 47°; C2-P3-C4-C5 -73°; S7-C8-N9-H28 -176°; C2-P3-C12-N13 175°; P3-C12-N13-C14 -160°; hydrogen bond N16-H···N13 2.27 Å | 7.50
3: C1-C2-P3-C4 -107°; C2-P3-C4-C5 64°; S7-C8-N9-H28 -52°; C2-P3-C12-N13 66°; P3-C12-N13-C14 -141° | 12.23
4: C1-C2-P3-C4 -161°; C2-P3-C4-C5 -55°; S7-C8-N9-H28 67°; C2-P3-C12-N13 167°; P3-C12-N13-C14 -163°; hydrogen bond N16-H···N13 2.28 Å | 12.89
5: C1-C2-P3-C4 -152°; C2-P3-C4-C5 167°; S7-C8-N9-H28 -52°; C2-P3-C12-N13 163°; P3-C12-N13-C14 68° | 21.95

**CC[P@](CC#N)OC(=O)c1nnon1**

1: C1-C2-P3-C4 -70°; C2-P3-C4-C5 -46°; C2-P3-O7-C8 173°; P3-O7-C8-O9 -8°; O7-C8-C10-N11 -7° | 0.00
2: C1-C2-P3-C4 48°; C2-P3-C4-C5 61°; C2-P3-O7-C8 -78°; P3-O7-C8-O9 8°; O7-C8-C10-N11 179° | 3.01
3: C1-C2-P3-C4 46°; C2-P3-C4-C5 59°; C2-P3-O7-C8 174°; P3-O7-C8-O9 -9°; O7-C8-C10-N11 0° | 3.04
4: C1-C2-P3-C4 171°; C2-P3-C4-C5 66°; C2-P3-O7-C8 175°; P3-O7-C8-O9 -11°; O7-C8-C10-N11 -2° | 3.09
5: C1-C2-P3-C4 48°; C2-P3-C4-C5 -76°; C2-P3-O7-C8 170°; P3-O7-C8-O9 -3°; O7-C8-C10-N11 0° | 4.23

**CC[P@](CC(=O)Oc1ccccc1)C(F)(F)c1nnc(Cl)c(F)n1**

1: C1-C2-P3-C4 -80°; C2-P3-C4-C5 -33°; P3-C4-C5-O6 -98°; C4-C5-O7-C8 -177°; C5-O7-C8-C9 -120° | 0.00
2: C1-C2-P3-C4 -178°; C2-P3-C4-C5 -33°; P3-C4-C5-O6 -5°; C4-C5-O7-C8 176°; C5-O7-C8-C9 -77° | 2.61
3: C1-C2-P3-C4 45°; C2-P3-C4-C5 164°; P3-C4-C5-O6 -109°; C4-C5-O7-C8 -172°; C5-O7-C8-C9 59° | 9.17
4: C1-C2-P3-C4 -172°; C2-P3-C4-C5 -39°; P3-C4-C5-O6 17°; C4-C5-O7-C8 -177°; C5-O7-C8-C9 -19° | 13.79

**CCP(CC)c1cc(/C=N\O)c(NN)c(NO)c1F**

1: C1-C2-P3-C4 -49°; C2-P3-C4-C5 -67°; C2-P3-C6-C7 -115°; C7-C8-C9-N10 43°; C9-N10-O11-H32 178° | 0.00
2: C1-C2-P3-C4 -171°; C2-P3-C4-C5 -77°; C2-P3-C6-C7 -56°; C7-C8-C9-N10 -34°; C9-N10-O11-H32 -176° | 1.08
3: C1-C2-P3-C4 -49°; C2-P3-C4-C5 -68°; C2-P3-C6-C7 -113°; C7-C8-C9-N10 -135°; C9-N10-O11-H32 176°; hydrogen bond N13-H···O11 1.86 Å | 7.15
4: C1-C2-P3-C4 173°; C2-P3-C4-C5 52°; C2-P3-C6-C7 6°; C7-C8-C9-N10 -122°; C9-N10-O11-H32 179°; hydrogen bond N13-H···O11 2.29 Å; hydrogen bond N14-H···O17 2.17 Å | 9.46
5: C1-C2-P3-C4 -58°; C2-P3-C4-C5 170°; C2-P3-C6-C7 102°; C7-C8-C9-N10 -126°; C9-N10-O11-H32 177°; hydrogen bond N13-H···O11 2.02 Å | 11.51